Bond dissociation enthalpies (computed, isolated molecules, 298.15 K, some bonds left out, from a machine-learned potential, ±0.5 kcal/mol)

CC(C)N1CCN(C#N)CC1:

bond,radicals formed,bond dissociation enthalpy (kcal/mol)
C-N,C[CH]C + N#CN1CC[N]CC1,79.3
C-C,[CH3] + C[CH]N1CCN(C#N)CC1,81.8
C-H,CC(C)N1[CH]CN(C#N)CC1 + [H],92.1
C-H,C[C](C)N1CCN(C#N)CC1 + [H],92.7
C-H,CC(C)N1C[CH]N(C#N)CC1 + [H],96.0
C-H,[CH2]C(C)N1CCN(C#N)CC1 + [H],101.8
C-N,CC(C)N1CC[N]CC1 + [C]#N,111.1

CC(C)N1CCN(C(=O)O)CC1:

bond,radicals formed,bond dissociation enthalpy (kcal/mol)
C-N,C[CH]C + O=C(O)N1CC[N]CC1,79.2
C-C,[CH3] + C[CH]N1CCN(C(=O)O)CC1,81.6
C-H,CC(C)N1[CH]CN(C(=O)O)CC1 + [H],92.2
C-H,C[C](C)N1CCN(C(=O)O)CC1 + [H],92.6
C-H,CC(C)N1C[CH]N(C(=O)O)CC1 + [H],94.8
C-N,CC(C)N1CC[N]CC1 + O=[C]O,97.7
C-H,[CH2]C(C)N1CCN(C(=O)O)CC1 + [H],101.3
C-O,CC(C)N1CCN([C]=O)CC1 + [OH],107.7
O-H,CC(C)N1CCN(C([O])=O)CC1 + [H],107.9

CC(C)N1CCN(C(C)C)CC1:

bond,radicals formed,bond dissociation enthalpy (kcal/mol)
C-N,C[CH]C + CC(C)N1CC[N]CC1,78.8
C-C,[CH3] + C[CH]N1CCN(C(C)C)CC1,81.0
C-H,C[C](C)N1CCN(C(C)C)CC1 + [H],92.1
C-H,CC(C)N1[CH]CN(C(C)C)CC1 + [H],92.3
C-H,[CH2]C(C)N1CCN(C(C)C)CC1 + [H],101.3

CC(C)N1CCN(C(F)(F)F)CC1:

bond,radicals formed,bond dissociation enthalpy (kcal/mol)
C-N,C[CH]C + FC(F)(F)N1CC[N]CC1,79.8
C-C,[CH3] + C[CH]N1CCN(C(F)(F)F)CC1,81.6
C-H,C[C](C)N1CCN(C(F)(F)F)CC1 + [H],92.5
C-H,CC(C)N1[CH]CN(C(F)(F)F)CC1 + [H],93.9
C-H,CC(C)N1C[CH]N(C(F)(F)F)CC1 + [H],96.5
C-N,CC(C)N1CC[N]CC1 + F[C](F)F,97.7
C-H,[CH2]C(C)N1CCN(C(F)(F)F)CC1 + [H],101.4
C-F,CC(C)N1CCN([C](F)F)CC1 + [F],125.2

CC(C)N1CCN(C(N)=O)CC1:

bond,radicals formed,bond dissociation enthalpy (kcal/mol)
C-N,C[CH]C + NC(=O)N1CC[N]CC1,78.2
C-C,[CH3] + C[CH]N1CCN(C(N)=O)CC1,81.3
C-N,CC(C)N1CC[N]CC1 + N[C]=O,89.3
C-H,CC(C)N1[CH]CN(C(N)=O)CC1 + [H],91.5
C-H,C[C](C)N1CCN(C(N)=O)CC1 + [H],92.3
C-H,CC(C)N1C[CH]N(C(N)=O)CC1 + [H],93.3
C-N,CC(C)N1CCN([C]=O)CC1 + [NH2],94.1
C-H,[CH2]C(C)N1CCN(C(N)=O)CC1 + [H],101.9
N-H,CC(C)N1CCN(C([NH])=O)CC1 + [H],106.7

CC(C)N1CCN(CN)CC1:

bond,radicals formed,bond dissociation enthalpy (kcal/mol)
C-N,CC(C)N1CC[N]CC1 + [CH2]N,77.1
C-N,C[CH]C + NCN1CC[N]CC1,79.0
C-N,[CH2]N1CCN(C(C)C)CC1 + [NH2],80.7
C-C,[CH3] + C[CH]N1CCN(CN)CC1,81.1
C-H,CC(C)N1[CH]CN(CN)CC1 + [H],92.0
C-H,C[C](C)N1CCN(CN)CC1 + [H],92.0
C-H,CC(C)N1CCN([CH]N)CC1 + [H],92.4
C-H,CC(C)N1C[CH]N(CN)CC1 + [H],93.4
N-H,CC(C)N1CCN(C[NH])CC1 + [H],100.7
C-H,[CH2]C(C)N1CCN(CN)CC1 + [H],101.3

CC(C)N1CCN(Cl)CC1:

bond,radicals formed,bond dissociation enthalpy (kcal/mol)
Cl-N,CC(C)N1CC[N]CC1 + [Cl],59.4
C-N,C[CH]C + ClN1CC[N]CC1,79.3
C-C,[CH3] + C[CH]N1CCN(Cl)CC1,81.4
C-H,CC(C)N1[CH]CN(Cl)CC1 + [H],91.9
C-H,C[C](C)N1CCN(Cl)CC1 + [H],92.3
C-H,[CH2]C(C)N1CCN(Cl)CC1 + [H],101.3

CC(C)N1CCN(N)CC1:

bond,radicals formed,bond dissociation enthalpy (kcal/mol)
N-N,CC(C)N1CC[N]CC1 + [NH2],64.4
C-N,C[CH]C + NN1CC[N]CC1,79.0
C-C,[CH3] + C[CH]N1CCN(N)CC1,81.1
N-H,CC(C)N1CCN([NH])CC1 + [H],81.5
C-H,C[C](C)N1CCN(N)CC1 + [H],92.0
C-H,CC(C)N1[CH]CN(N)CC1 + [H],92.2
C-H,CC(C)N1C[CH]N(N)CC1 + [H],94.0
C-H,[CH2]C(C)N1CCN(N)CC1 + [H],101.3